Calculated proton affinities of C[Si](C)(C)C=CC=C=O (gas phase, 298.15 K, machine-learned potential, ±2 kJ/mol)

ion formed: atom, proton affinity (kJ/mol)
C[Si](C)(C)C=CC=C=[OH+]: O, 682.7